Reaction energies (calculated, isolated molecules, 298.15 K, ±2 kJ/mol)

reaction: type, reaction enthalpy (kJ/mol), Gibbs energy of reaction (kJ/mol)
C1CCC2CC2C1 + ClCl → ClC1C2CCCCC12 + Cl: chlorination of a saturated carbon, -122, -121
C1CCC2CC2C1 + ClCl → ClC12CCCCC1C2 + Cl: chlorination of a saturated carbon, -132, -129
C1CCC2CC2CC1 + ClCl → ClC1C2CCCCCC12 + Cl: chlorination of a saturated carbon, -121, -120
C1CCC2CC2CC1 + [H][H] → CC1CCCCCC1: opening of the three-membered ring with hydrogen, -138, -105
C1CCC2CC2CNC1 + [H][H] → CC1CCCCCNC1: opening of the three-membered ring with hydrogen, -139, -105
C1CCC2CC2CNC1 + ClCl → ClC1CCNCC2CC2C1 + Cl: chlorination of a saturated carbon, -139, -136
C1CCC2CC2NC1 + ClCl → ClC1CCC2CC2NC1 + Cl: chlorination of a saturated carbon, -149, -147
C1CCC2CC2NC1 + [H][H] → C1CCCNCCC1: opening of the three-membered ring with hydrogen, -123, -89
C1CCC2CC2SC1 + [H][H] → C1CCCSCCC1: opening of the three-membered ring with hydrogen, -117, -82
C1CCC2CC2SC1 + OO → O=S1CCCCC2CC21 + O: oxidation of the sulfur atom with hydrogen peroxide, -211, -205